Computed tautomeric equilibria (gas phase, 298.15 K, ±0.014 eV)

tautomer A: tautomer B; ΔH (A to B) (eV); ΔG (A to B) (eV)
Nc1nc(O)c[nH]1: NC1=NC(=O)CN1; -0.406; -0.389
Nc1nc(O)c[nH]1: NC1=NCC(O)=N1; -0.074; -0.050
Nc1nc(O)c[nH]1: N=C1NCC(=O)N1; -0.438; -0.421
Nc1nc(O)c[nH]1: Nc1ncc(O)[nH]1; 0.223; 0.212
CC(=O)CNCCl: C=C(O)CNCCl; 0.487; 0.531
CC(=O)CNCCl: CC(O)=CNCCl; 0.333; 0.360
C#CC(C)CC(=O)O: C#CC(C)C=C(O)O; 1.060; 1.070
CC(=O)CSCBr: C=C(O)CSCBr; 0.471; 0.496
CC(=O)CSCBr: CC(O)=CSCBr; 0.239; 0.251
NCCN=CCC=O: NCCN=CC=CO; -0.175; -0.122
NCCN=CCC=O: NCCNC=CC=O; -0.398; -0.359
CC(=O)CC=S: CC(=O)C=CS; -0.278; -0.233
CC(=O)CC=S: C=C(O)CC=S; 0.483; 0.514
CC(=O)CC=S: CC(O)=CC=S; -0.284; -0.206
CC(=O)CC=S: C=C(O)C=CS; 0.275; 0.321